Calculated positions (nm), a relaxed molecule. Atoms in the order of the SMILES, hydrogens last

NC(=O)c1ccc(N[N+](=O)[O-])o1

Double bonds: C2=O3, N9=O10
Aromatic bonds: C4:C5, C4:O12, C5:C6, C6:C7, C7:O12

Angles: N1–C2–O3 124°, N1–C2–C4 115°, O3–C2–C4 121°, C2–C4–C5 130°, C2–C4–O12 119°, C5–C4–O12 111°, C4–C5–C6 106°, C5–C6–C7 106°, C6–C7–N8 131°, C6–C7–O12 111°, N8–C7–O12 118°, C7–N8–N9 116°, N8–N9–O10 117°, N8–N9–O11 115°, O10–N9–O11 128°, C4–O12–C7 106°

{"atoms": ["N", "C", "O", "C", "C", "C", "C", "N", "N", "O", "O", "O", "H", "H", "H", "H", "H"],
 "positions": [[0.1231, 0.1673, 0.2051], [0.0753, 0.0431, 0.2306], [0.0708, -0.0069, 0.3412], [0.0284, -0.0318, 0.1122], [-0.0263, -0.1558, 0.1029], [-0.0541, -0.1766, -0.0353], [-0.0139, -0.0639, -0.099], [-0.0182, -0.0283, -0.2332], [-0.1138, 0.0702, -0.2683], [-0.2108, 0.0805, -0.1969], [-0.0892, 0.1311, -0.3703], [0.0371, 0.0266, -0.0106], [0.1491, 0.2245, 0.2834], [0.1158, 0.2082, 0.1139], [-0.0438, -0.222, 0.1857], [-0.0983, -0.2625, -0.0825], [0.0684, -0.0039, -0.2792]]}